## Bond dissociation enthalpies (computed, isolated molecules, 298.15 K, some bonds left out, machine-learned potential, ±0.03 eV)

### Cc1ccc(C(O)CC(=O)CCl)cc1

bond	radicals formed	bond dissociation enthalpy (eV)
C-H	Cc1[c]cc(C(O)CC(=O)CCl)cc1 + hydrogen atom, [H]	4.884
C-H	Cc1c[c]c(C(O)CC(=O)CCl)cc1 + hydrogen atom, [H]	4.857
O-H	Cc1ccc(C([O])CC(=O)CCl)cc1 + hydrogen atom, [H]	4.667
C-C	methyl radical, [CH3] + O=C(CCl)CC(O)c1cc[c]cc1	4.473
C-C	Cc1cc[c]cc1 + O=C(CCl)C[CH]O	4.296
C-H	Cc1ccc(C(O)[CH]C(=O)CCl)cc1 + hydrogen atom, [H]	4.060
C-H	[CH2]c1ccc(C(O)CC(=O)CCl)cc1 + hydrogen atom, [H]	3.869
C-H	Cc1ccc(C(O)CC(=O)[CH]Cl)cc1 + hydrogen atom, [H]	3.848
C-C	[CH2]C(O)c1ccc(C)cc1 + O=[C]CCl	3.754
C-O	Cc1ccc([CH]CC(=O)CCl)cc1 + hydroxyl radical, [OH]	3.646
C-H	Cc1ccc([C](O)CC(=O)CCl)cc1 + hydrogen atom, [H]	3.592
C-C	Cc1ccc(C(O)C[C]=O)cc1 + [CH2]Cl	3.475
C-Cl	[CH2]C(=O)CC(O)c1ccc(C)cc1 + chlorine atom, [Cl]	3.261
C-C	Cc1ccc([CH]O)cc1 + [CH2]C(=O)CCl	3.048

### Cc1ccc(C(O)CC(=O)C[SiH3])cc1

bond	radicals formed	bond dissociation enthalpy (eV)
C-H	Cc1c[c]c(C(O)CC(=O)C[SiH3])cc1 + hydrogen atom, [H]	4.895
C-H	Cc1[c]cc(C(O)CC(=O)C[SiH3])cc1 + hydrogen atom, [H]	4.871
O-H	Cc1ccc(C([O])CC(=O)C[SiH3])cc1 + hydrogen atom, [H]	4.645
C-C	methyl radical, [CH3] + O=C(C[SiH3])CC(O)c1cc[c]cc1	4.479
C-C	Cc1cc[c]cc1 + O=C(C[SiH3])C[CH]O	4.321
C-H	Cc1ccc(C(O)CC(=O)[CH][SiH3])cc1 + hydrogen atom, [H]	4.109
C-H	Cc1ccc(C(O)[CH]C(=O)C[SiH3])cc1 + hydrogen atom, [H]	4.107
Si-H	Cc1ccc(C(O)CC(=O)C[SiH2])cc1 + hydrogen atom, [H]	3.996
C-H	[CH2]c1ccc(C(O)CC(=O)C[SiH3])cc1 + hydrogen atom, [H]	3.907
C-C	[CH2]C(O)c1ccc(C)cc1 + O=[C]C[SiH3]	3.788
C-O	Cc1ccc([CH]CC(=O)C[SiH3])cc1 + hydroxyl radical, [OH]	3.718
C-C	Cc1ccc(C(O)C[C]=O)cc1 + [CH2][SiH3]	3.661
C-H	Cc1ccc([C](O)CC(=O)C[SiH3])cc1 + hydrogen atom, [H]	3.615
C-Si	[CH2]C(=O)CC(O)c1ccc(C)cc1 + [SiH3]	3.572
C-C	Cc1ccc([CH]O)cc1 + [CH2]C(=O)C[SiH3]	3.134

### Cc1ccc(CC(=O)CC(O)c2cccs2)cc1

bond	radicals formed	bond dissociation enthalpy (eV)
C-H	Cc1ccc(CC(=O)CC(O)c2cc[c]s2)cc1 + hydrogen atom, [H]	5.090
C-H	Cc1ccc(CC(=O)CC(O)c2c[c]cs2)cc1 + hydrogen atom, [H]	5.001
C-H	Cc1ccc(CC(=O)CC(O)c2[c]ccs2)cc1 + hydrogen atom, [H]	4.990
C-H	Cc1c[c]c(CC(=O)CC(O)c2cccs2)cc1 + hydrogen atom, [H]	4.907
C-H	Cc1[c]cc(CC(=O)CC(O)c2cccs2)cc1 + hydrogen atom, [H]	4.887
O-H	Cc1ccc(CC(=O)CC([O])c2cccs2)cc1 + hydrogen atom, [H]	4.683
C-C	Cc1ccc(CC(=O)C[CH]O)cc1 + [c]1cccs1	4.495
C-C	methyl radical, [CH3] + O=C(Cc1cc[c]cc1)CC(O)c1cccs1	4.445
C-C	Cc1cc[c]cc1 + [CH2]C(=O)CC(O)c1cccs1	4.253
C-H	Cc1ccc(CC(=O)[CH]C(O)c2cccs2)cc1 + hydrogen atom, [H]	4.075
C-H	[CH2]c1ccc(CC(=O)CC(O)c2cccs2)cc1 + hydrogen atom, [H]	3.993
C-C	Cc1ccc(C[C]=O)cc1 + [CH2]C(O)c1cccs1	3.823
C-H	Cc1ccc([CH]C(=O)CC(O)c2cccs2)cc1 + hydrogen atom, [H]	3.620
C-O	Cc1ccc(CC(=O)C[CH]c2cccs2)cc1 + hydroxyl radical, [OH]	3.535
C-C	[CH2]c1ccc(C)cc1 + O=[C]CC(O)c1cccs1	3.196
C-C	[CH2]C(=O)Cc1ccc(C)cc1 + O[CH]c1cccs1	3.071

### N#CC(O)CC(=O)CCl

bond	radicals formed	bond dissociation enthalpy (eV)
C-C	[C]#N + O=C(CCl)C[CH]O	4.869
O-H	N#CC([O])CC(=O)CCl + hydrogen atom, [H]	4.760
C-H	N#CC(O)[CH]C(=O)CCl + hydrogen atom, [H]	4.148
C-H	N#CC(O)CC(=O)[CH]Cl + hydrogen atom, [H]	3.865
C-H	N#C[C](O)CC(=O)CCl + hydrogen atom, [H]	3.752
C-C	[CH2]C(O)C#N + O=[C]CCl	3.745
C-O	N#C[CH]CC(=O)CCl + hydroxyl radical, [OH]	3.737
C-C	N#CC(O)C[C]=O + [CH2]Cl	3.548
C-Cl	[CH2]C(=O)CC(O)C#N + chlorine atom, [Cl]	3.265
C-C	N#C[CH]O + [CH2]C(=O)CCl	3.152